Bond dissociation enthalpy by substituent (calculated, isolated molecules, 298.15 K, ±0.02 eV):

substituent	molecule	product	bond dissociation enthalpy (eV)
isopropyl	C#CN1CCN(C(C)C)CC1	C#CN1[CH]CN(C(C)C)CC1 + [H]	4.081
hydroxy	C#CN1CCN(O)CC1	C#CN1[CH]CN(O)CC1 + [H]	4.093
vinyl	C#CN1CCN(C=C)CC1	C#CN1[CH]CN(C=C)CC1 + [H]	4.112
methoxycarbonyl	C#CN1CCN(C(=O)OC)CC1	C#CN1[CH]CN(C(=O)OC)CC1 + [H]	4.120
benzyl	C#CN1CCN(Cc2ccccc2)CC1	C#CN1[CH]CN(Cc2ccccc2)CC1 + [H]	4.095

substituent	molecule	product	bond dissociation enthalpy (eV)
methoxycarbonyl	COC(=O)CC(=O)COS(C)(=O)=O	[CH2]C(=O)OC + CS(=O)(=O)OC[C]=O	3.522
tert-butyl	CC(C)(C)CC(=O)COS(C)(=O)=O	[CH2]C(C)(C)C + CS(=O)(=O)OC[C]=O	3.747
methyl	CCC(=O)COS(C)(=O)=O	[CH2]C + CS(=O)(=O)OC[C]=O	3.716
methylsulfonyl	CS(=O)(=O)CC(=O)COS(C)(=O)=O	[CH2]S(C)(=O)=O + CS(=O)(=O)OC[C]=O	3.759
benzyl	CS(=O)(=O)OCC(=O)CCc1ccccc1	CS(=O)(=O)OC[C]=O + [CH2]Cc1ccccc1	3.746

substituent	molecule	product	bond dissociation enthalpy (eV)
carboxy	CC(=O)CN(C)C(=O)CC(=O)O	C[N]CC(C)=O + O=[C]CC(=O)O	4.134
methoxy	COCC(=O)N(C)CC(C)=O	COC[C]=O + C[N]CC(C)=O	3.998
dimethylphosphino	CC(=O)CN(C)C(=O)CP(C)C	C[N]CC(C)=O + CP(C)C[C]=O	3.982
tert-butyl	CC(=O)CN(C)C(=O)CC(C)(C)C	C[N]CC(C)=O + CC(C)(C)C[C]=O	3.936
isopropyl	CC(=O)CN(C)C(=O)CC(C)C	C[N]CC(C)=O + CC(C)C[C]=O	3.970